**Computed bond dissociation enthalpy by substituent (isolated molecules, 298.15 K, ±2 kJ/mol)**

substituent,molecule,product,bond dissociation enthalpy (kJ/mol)
dimethylamino,CN(C)c1cccc(NC(=O)CS)c1,CN(C)c1cc[c]c(NC(=O)CS)c1 + [H],478.8
methoxy,COc1cccc(NC(=O)CS)c1,COc1cc[c]c(NC(=O)CS)c1 + [H],478.4
hydroxymethyl,O=C(CS)Nc1cccc(CO)c1,O=C(CS)Nc1[c]ccc(CO)c1 + [H],474.8
aminomethyl,NCc1cccc(NC(=O)CS)c1,NCc1cc[c]c(NC(=O)CS)c1 + [H],475.5
acetoxy,CC(=O)Oc1cccc(NC(=O)CS)c1,CC(=O)Oc1cc[c]c(NC(=O)CS)c1 + [H],476.8
acetamido,CC(=O)Nc1cccc(NC(=O)CS)c1,CC(=O)Nc1cc[c]c(NC(=O)CS)c1 + [H],476.9
acetyl,CC(=O)c1cccc(NC(=O)CS)c1,CC(=O)c1cc[c]c(NC(=O)CS)c1 + [H],474.7
hydroxy,O=C(CS)Nc1cccc(O)c1,O=C(CS)Nc1[c]ccc(O)c1 + [H],478.5

substituent,molecule,product,bond dissociation enthalpy (kJ/mol)
oxiranyl,CC(=O)NCC(=N)C1CO1,CC(=O)NCC(=[N])C1CO1 + [H],388.3
carbamoyl,CC(=O)NCC(=N)C(N)=O,CC(=O)NCC(=[N])C(N)=O + [H],390.0
silyl,CC(=O)NCC(=N)[SiH3],CC(=O)NCC(=[N])[SiH3] + [H],366.3
dimethylamino,CC(=O)NCC(=N)N(C)C,CC(=O)NCC(=[N])N(C)C + [H],405.4
4-nitrophenyl,CC(=O)NCC(=N)c1ccc([N+](=O)[O-])cc1,CC(=O)NCC(=[N])c1ccc([N+](=O)[O-])cc1 + [H],383.5
4-methoxyphenyl,COc1ccc(C(=N)CNC(C)=O)cc1,COc1ccc(C(=[N])CNC(C)=O)cc1 + [H],388.1
methoxy,COC(=N)CNC(C)=O,COC(=[N])CNC(C)=O + [H],416.9
hydroxy,CC(=O)NCC(=N)O,CC(=O)NCC(=[N])O + [H],417.7

substituent,molecule,product,bond dissociation enthalpy (kJ/mol)
fluoro,FCNc1ccccc1,[CH2]F + [NH]c1ccccc1,337.2
acetyl,CC(=O)CNc1ccccc1,[CH2]C(C)=O + [NH]c1ccccc1,286.5
H,CNc1ccccc1,[CH3] + [NH]c1ccccc1,301.0
methoxy,COCNc1ccccc1,[CH2]OC + [NH]c1ccccc1,309.4
vinyl,C=CCNc1ccccc1,[CH2]C=C + [NH]c1ccccc1,243.7
hydroxy,OCNc1ccccc1,[CH2]O + [NH]c1ccccc1,312.5
methyl,CCNc1ccccc1,[CH2]C + [NH]c1ccccc1,304.6
ethynyl,C#CCNc1ccccc1,C#C[CH2] + [NH]c1ccccc1,250.8